**Reaction enthalpies from bond strengths, calculated (isolated molecules, 298.15 K, bond dissociation enthalpies in kJ/mol, machine-learned potential, ±2 kJ/mol)**

Cc1nc(C(F)(F)F)cs1 + C → CC(F)(F)F + Cc1nccs1
Broken: C-C in Cc1nc(C(F)(F)F)cs1 465.8, C-H in C 438.0
Formed: C-C in CC(F)(F)F 430.4, C-H in Cc1nccs1 478.6
ΔH = 903.8 - 909.0 = -5.2 kJ/mol

Cc1nc(Cl)cs1 + ClCl → Clc1csc(Cl)n1 + CCl
Broken: C-C in Cc1nc(Cl)cs1 441.9, Cl-Cl in ClCl 242.0
Formed: C-Cl in Clc1csc(Cl)n1 390.5, C-Cl in CCl 349.7
ΔH = 683.9 - 740.2 = -56.3 kJ/mol